# Proton affinities (calculated, isolated molecules, 298.15 K, ±2 kJ/mol)

## CC(=O)Oc1nc(-c2ccccc2)c[nH]1

| ion formed | atom | proton affinity (kJ/mol) |
| --- | --- | --- |
| CC(=O)Oc1[nH]cc(-c2ccccc2)[nH+]1 | N | 960.2 |

## CC(=O)Oc1nc(Br)c[nH]1

| ion formed | atom | proton affinity (kJ/mol) |
| --- | --- | --- |
| CC(=O)Oc1[nH]cc(Br)[nH+]1 | N | 929.7 |

## CC(=O)Oc1nc(C#N)c[nH]1

| ion formed | atom | proton affinity (kJ/mol) |
| --- | --- | --- |
| CC(=O)Oc1[nH]cc(C#N)[nH+]1 | N | 894.1 |
| CC(=O)Oc1nc(C#[NH+])c[nH]1 | N | 828.3 |

## CC(=O)Oc1nc(C(=O)O)c[nH]1

| ion formed | atom | proton affinity (kJ/mol) |
| --- | --- | --- |
| CC(=O)Oc1[nH]cc(C(=O)O)[nH+]1 | N | 933.2 |
| CC(=O)Oc1nc(C(O)=[OH+])c[nH]1 | O | 877.6 |
| CC(=O)Oc1nc(C(=O)[OH2+])c[nH]1 | O | 792.8 |

## CC(=O)Oc1nc(C(C)(C)C)c[nH]1

| ion formed | atom | proton affinity (kJ/mol) |
| --- | --- | --- |
| CC(=O)Oc1[nH]cc(C(C)(C)C)[nH+]1 | N | 971.4 |

## CC(=O)Oc1nc(C(C)=O)c[nH]1

| ion formed | atom | proton affinity (kJ/mol) |
| --- | --- | --- |
| CC(=O)Oc1[nH]cc(C(C)=O)[nH+]1 | N | 942.6 |

## CC(=O)Oc1nc(C)c[nH]1

| ion formed | atom | proton affinity (kJ/mol) |
| --- | --- | --- |
| CC(=O)Oc1[nH]cc(C)[nH+]1 | N | 964.8 |

## CC(=O)Oc1nc(CN)c[nH]1

| ion formed | atom | proton affinity (kJ/mol) |
| --- | --- | --- |
| CC(=O)Oc1[nH]cc(CN)[nH+]1 | N | 978.9 |
| CC(=O)Oc1nc(C[NH3+])c[nH]1 | N | 960.0 |